Proton affinities (computed, gas phase, 298.15 K, machine-learned potential, ±0.5 kcal/mol):

O=CC1CC(C(F)F)CC(CO)N(C(F)F)C1

{"ion_formed": "O=CC1CC(C(F)F)CC(CO)[NH+](C(F)F)C1", "atom": "N", "proton_affinity_kcal_per_mol": 212.9}
{"ion_formed": "O=CC1CC(C(F)F)CC(C[OH2+])N(C(F)F)C1", "atom": "O", "proton_affinity_kcal_per_mol": 203.5}

COc1cc(N)nc(-c2ccccc2)c1

{"ion_formed": "COc1cc(N)[nH+]c(-c2ccccc2)c1", "atom": "N", "proton_affinity_kcal_per_mol": 236.4}
{"ion_formed": "COc1cc([NH3+])nc(-c2ccccc2)c1", "atom": "N", "proton_affinity_kcal_per_mol": 214.0}
{"ion_formed": "C[OH+]c1cc(N)nc(-c2ccccc2)c1", "atom": "O", "proton_affinity_kcal_per_mol": 186.3}

CNc1ccco1

{"ion_formed": "C[NH2+]c1ccco1", "atom": "N", "proton_affinity_kcal_per_mol": 210.7}

O=CCNS(=O)(=O)c1cccc(C(F)(F)F)c1

{"ion_formed": "O=CCNS(=O)(=[OH+])c1cccc(C(F)(F)F)c1", "atom": "O", "proton_affinity_kcal_per_mol": 198.0}

NC(=O)c1ncnc2snnc12

{"ion_formed": "NC(=O)c1[nH+]cnc2snnc12", "atom": "N", "proton_affinity_kcal_per_mol": 213.8}
{"ion_formed": "NC(=[OH+])c1ncnc2snnc12", "atom": "O", "proton_affinity_kcal_per_mol": 212.4}
{"ion_formed": "NC(=O)c1ncnc2sn[nH+]c12", "atom": "N", "proton_affinity_kcal_per_mol": 211.7}
{"ion_formed": "NC(=O)c1nc[nH+]c2snnc12", "atom": "N", "proton_affinity_kcal_per_mol": 200.5}
{"ion_formed": "NC(=O)c1ncnc2s[nH+]nc12", "atom": "N", "proton_affinity_kcal_per_mol": 197.0}

C#Cc1cccc(NCCl)c1

{"ion_formed": "C#Cc1cccc([NH2+]CCl)c1", "atom": "N", "proton_affinity_kcal_per_mol": 206.5}

N#Cc1cccc(C(=O)OCCl)c1

{"ion_formed": "[NH+]#Cc1cccc(C(=O)OCCl)c1", "atom": "N", "proton_affinity_kcal_per_mol": 191.5}
{"ion_formed": "N#Cc1cccc(C(=[OH+])OCCl)c1", "atom": "O", "proton_affinity_kcal_per_mol": 189.0}

Brc1ccccn1

{"ion_formed": "Brc1cccc[nH+]1", "atom": "N", "proton_affinity_kcal_per_mol": 216.5}

CSN(N)C(=O)O

{"ion_formed": "CSN(N)C(O)=[OH+]", "atom": "O", "proton_affinity_kcal_per_mol": 208.3}
{"ion_formed": "CSN([NH3+])C(=O)O", "atom": "N", "proton_affinity_kcal_per_mol": 206.7}
{"ion_formed": "C[SH+]N(N)C(=O)O", "atom": "S", "proton_affinity_kcal_per_mol": 194.1}

C#CCCC(=O)ON=CCC(=O)O

{"ion_formed": "C#CCCC(=O)O[NH+]=CCC(=O)O", "atom": "N", "proton_affinity_kcal_per_mol": 212.8}
{"ion_formed": "C#CCCC(=[OH+])ON=CCC(=O)O", "atom": "O", "proton_affinity_kcal_per_mol": 205.7}
{"ion_formed": "C#CCCC(=O)[OH+]N=CCC(=O)O", "atom": "O", "proton_affinity_kcal_per_mol": 187.6}

CC(=O)c1cccc(C(C)=O)n1

{"ion_formed": "CC(=O)c1cccc(C(C)=O)[nH+]1", "atom": "N", "proton_affinity_kcal_per_mol": 220.3}
{"ion_formed": "CC(=O)c1cccc(C(C)=[OH+])n1", "atom": "O", "proton_affinity_kcal_per_mol": 204.8}